## Calculated conformers (isolated molecules, atoms numbered as in the SMILES, hydrogens last, from a machine-learned potential, ±0.004 eV)

### O=C(Cc1ccncc1)C[C@H](O)c1ccco1

| conformer | shape | relative energy (eV) |
| --- | --- | --- |
| 1 | O1-C2-C3-C4 105°; C2-C3-C4-C5 -66°; O1-C2-C10-C11 -34°; C2-C10-C11-O12 61°; C10-C11-O12-H27 -50°; hydrogen bond O12-H···O1 1.97 Å | 0.000 |
| 2 | O1-C2-C3-C4 10°; C2-C3-C4-C5 95°; O1-C2-C10-C11 -66°; C2-C10-C11-O12 65°; C10-C11-O12-H27 -37°; hydrogen bond O12-H···O1 2.01 Å | 0.073 |
| 3 | O1-C2-C3-C4 -108°; C2-C3-C4-C5 -113°; O1-C2-C10-C11 36°; C2-C10-C11-O12 -169°; C10-C11-O12-H27 -78° | 0.083 |
| 4 | O1-C2-C3-C4 -122°; C2-C3-C4-C5 -107°; O1-C2-C10-C11 -45°; C2-C10-C11-O12 65°; C10-C11-O12-H27 -48°; hydrogen bond O12-H···O1 2.00 Å | 0.090 |
| 5 | O1-C2-C3-C4 -112°; C2-C3-C4-C5 -118°; O1-C2-C10-C11 -53°; C2-C10-C11-O12 60°; C10-C11-O12-H27 -40°; hydrogen bond O12-H···O1 1.96 Å | 0.135 |

### O=C(O)CC(=O)C[C@H](O)CC(=O)O

| conformer | shape | relative energy (eV) |
| --- | --- | --- |
| 1 | O1-C2-O3-H14 0°; O1-C2-C4-C5 0°; C2-C4-C5-O6 -105°; C4-C5-C7-C8 -155°; C5-C7-C8-O9 -171°; hydrogen bond O9-H···O12 2.08 Å | 0.000 |
| 2 | O1-C2-O3-H14 0°; O1-C2-C4-C5 -7°; C2-C4-C5-O6 -116°; C4-C5-C7-C8 97°; C5-C7-C8-O9 -61°; hydrogen bond O9-H···O12 2.06 Å | 0.001 |
| 3 | O1-C2-O3-H14 0°; O1-C2-C4-C5 -4°; C2-C4-C5-O6 -104°; C4-C5-C7-C8 -169°; C5-C7-C8-O9 -172°; hydrogen bond O9-H···O12 2.09 Å | 0.002 |
| 4 | O1-C2-O3-H14 176°; O1-C2-C4-C5 -102°; C2-C4-C5-O6 148°; C4-C5-C7-C8 -82°; C5-C7-C8-O9 60°; hydrogen bond O3-H···O9 1.80 Å; hydrogen bond O9-H···O12 1.97 Å | 0.036 |
| 5 | O1-C2-O3-H14 0°; O1-C2-C4-C5 5°; C2-C4-C5-O6 104°; C4-C5-C7-C8 177°; C5-C7-C8-O9 -170°; hydrogen bond O9-H···O12 2.09 Å | 0.038 |